## Conformers (computed, gas phase, atoms numbered as in the SMILES, hydrogens last, ±0.4 kJ/mol)

### C#CC[C@@H]1NC(=O)[C@@H]1C(=C)C

{"conformer": "1", "shape": "C2-C3-C4-N5 -63°; C6-C8-C9-C10 1°", "delta_e_kj_per_mol": 0.00}
{"conformer": "2", "shape": "C2-C3-C4-N5 -175°; C6-C8-C9-C10 -11°", "delta_e_kj_per_mol": 3.19}
{"conformer": "3", "shape": "C2-C3-C4-N5 -68°; C6-C8-C9-C10 164°", "delta_e_kj_per_mol": 3.89}
{"conformer": "4", "shape": "C2-C3-C4-N5 -177°; C6-C8-C9-C10 164°", "delta_e_kj_per_mol": 8.05}

### C#CC[C@@H]1NC(=O)[C@H]1C(=C)C

{"conformer": "1", "shape": "C2-C3-C4-N5 -67°; C6-C8-C9-C10 -140°", "delta_e_kj_per_mol": 0.00}
{"conformer": "2", "shape": "C2-C3-C4-N5 -67°; C6-C8-C9-C10 -10°", "delta_e_kj_per_mol": 1.07}
{"conformer": "3", "shape": "C2-C3-C4-N5 171°; C6-C8-C9-C10 -139°", "delta_e_kj_per_mol": 2.50}